Reaction enthalpies from bond strengths (computed, isolated molecules, 298.15 K, bond dissociation enthalpies in kJ/mol, ±2 kJ/mol)

N#Cc1nc(N)cs1 + OO -> N#CO + Nc1csc(O)n1; broken C-C in N#Cc1nc(N)cs1 539.6, O-O in OO 209.5; formed C-O in N#CO 491.9, C-O in Nc1csc(O)n1 474.5; ΔH 749.1 - 966.4 = -217.3 kJ/mol

N#Cc1nccs1 + N -> N#CN + c1cscn1; broken C-C in N#Cc1nccs1 534.9, N-H in N 448.6; formed C-N in N#CN 489.3, C-H in c1cscn1 467.2; ΔH 983.5 - 956.5 = 27.0 kJ/mol

NC(=O)c1cscn1 + ClCl -> Cl + NC(=O)c1csc(Cl)n1; broken H-C in NC(=O)c1cscn1 469.9, Cl-Cl in ClCl 242.0; formed H-Cl in Cl 431.1, C-Cl in NC(=O)c1csc(Cl)n1 391.3; ΔH 711.9 - 822.4 = -110.5 kJ/mol

NC(=O)c1nc(F)cs1 + CCl -> CNC(=O)c1nc(F)cs1 + Cl; broken N-H in NC(=O)c1nc(F)cs1 488.4, C-Cl in CCl 349.7; formed N-C in CNC(=O)c1nc(F)cs1 417.8, H-Cl in Cl 431.1; ΔH 838.1 - 848.9 = -10.8 kJ/mol